Tautomeric equilibria (computed, gas phase, 298.15 K, ±0.4 kcal/mol):

tautomer A	tautomer B	ΔH (A to B) (kcal/mol)	ΔG (A to B) (kcal/mol)
CC(=O)NCCCCF	C=C(O)NCCCCF	25.5	25.9
CC(=O)NCCCCF	CC(O)=NCCCCF	14.1	14.0
CC(C)CCCCC=O	CC(C)CCCC=CO	8.4	8.7
CCCCC(=O)N=[N+]=[N-]	CCCC=C(O)N=[N+]=[N-]	20.6	20.5